# Proton affinities of SN1CCN(Cl)CC1, calculated (gas phase, 298.15 K, ±1.9 kJ/mol)

ion formed,atom,proton affinity (kJ/mol)
S[NH+]1CCN(Cl)CC1,N,880
SN1CC[NH+](Cl)CC1,N,879
[SH2+]N1CCN(Cl)CC1,S,778